## Conformers of C=C/C=C\C=C/P(C)C, computed (gas phase, atoms numbered as in the SMILES, hydrogens last, machine-learned potential, ±0.004 eV)

{"conformer": "1", "shape": "C1-C2-C3-C4 -179°; C3-C4-C5-C6 177°; C5-C6-P7-C8 -125°", "relative_energy_ev": 0.000}
{"conformer": "2", "shape": "C1-C2-C3-C4 179°; C3-C4-C5-C6 -173°; C5-C6-P7-C8 85°", "relative_energy_ev": 0.020}
{"conformer": "3", "shape": "C1-C2-C3-C4 41°; C3-C4-C5-C6 -172°; C5-C6-P7-C8 120°", "relative_energy_ev": 0.131}
{"conformer": "4", "shape": "C1-C2-C3-C4 -38°; C3-C4-C5-C6 169°; C5-C6-P7-C8 172°", "relative_energy_ev": 0.141}
{"conformer": "5", "shape": "C1-C2-C3-C4 180°; C3-C4-C5-C6 180°; C5-C6-P7-C8 52°", "relative_energy_ev": 0.203}